Calculated positions (Å), relaxed molecules. Atoms in the order of the SMILES, hydrogens last

## COC(=O)N1C[C@@H]1C(C)=O

| atom | x (Å) | y (Å) | z (Å) |
| --- | --- | --- | --- |
| C1 | 2.615 | -1.324 | 0.362 |
| O2 | 1.333 | -1.161 | -0.250 |
| C3 | 1.235 | -0.059 | -1.001 |
| O4 | 2.137 | 0.690 | -1.261 |
| N5 | -0.049 | 0.028 | -1.550 |
| C6 | -0.703 | 1.303 | -1.614 |
| C7 | -1.220 | 0.218 | -0.710 |
| C8 | -1.034 | 0.448 | 0.762 |
| C9 | -2.170 | 0.019 | 1.643 |
| O10 | -0.023 | 0.959 | 1.187 |
| H11 | 2.826 | -0.477 | 1.010 |
| H12 | 2.548 | -2.240 | 0.937 |
| H13 | 3.389 | -1.402 | -0.397 |
| H14 | -1.229 | 1.515 | -2.534 |
| H15 | -0.205 | 2.128 | -1.123 |
| H16 | -2.088 | -0.356 | -1.006 |
| H17 | -3.103 | 0.466 | 1.298 |
| H18 | -1.973 | 0.308 | 2.670 |
| H19 | -2.287 | -1.064 | 1.577 |

## O=C(O)C1=C[C@@H](c2ccc(Cl)cc2)C1

| atom | x (Å) | y (Å) | z (Å) |
| --- | --- | --- | --- |
| O1 | 1.822 | -3.393 | 2.183 |
| C2 | 1.332 | -3.232 | 1.094 |
| O3 | 0.853 | -4.245 | 0.344 |
| C4 | 1.188 | -1.930 | 0.437 |
| C5 | 0.684 | -1.530 | -0.741 |
| C6 | 1.023 | -0.070 | -0.506 |
| C7 | -0.112 | 0.910 | -0.478 |
| C8 | 0.021 | 2.171 | -1.053 |
| C9 | -1.016 | 3.099 | -1.007 |
| C10 | -2.200 | 2.752 | -0.377 |
| Cl11 | -3.500 | 3.894 | -0.312 |
| C12 | -2.363 | 1.500 | 0.203 |
| C13 | -1.318 | 0.588 | 0.148 |
| C14 | 1.588 | -0.546 | 0.885 |
| H15 | 0.992 | -5.049 | 0.859 |
| H16 | 0.210 | -2.046 | -1.564 |
| H17 | 1.811 | 0.294 | -1.167 |
| H18 | 0.948 | 2.438 | -1.545 |
| H19 | -0.907 | 4.075 | -1.455 |
| H20 | -3.295 | 1.249 | 0.688 |
| H21 | -1.445 | -0.390 | 0.597 |
| H22 | 2.654 | -0.385 | 1.035 |
| H23 | 1.034 | -0.156 | 1.736 |

## C=CO[C@@H](/C=C/C1CCC1)CC(=O)O

| atom | x (Å) | y (Å) | z (Å) |
| --- | --- | --- | --- |
| C1 | -0.901 | -1.639 | -2.926 |
| C2 | 0.337 | -1.353 | -3.329 |
| O3 | 1.170 | -0.387 | -2.865 |
| C4 | 0.681 | 0.442 | -1.813 |
| C5 | 0.672 | -0.288 | -0.504 |
| C6 | -0.284 | -0.157 | 0.415 |
| C7 | -0.281 | -0.819 | 1.744 |
| C8 | -1.546 | -1.598 | 2.187 |
| C9 | -1.318 | -1.073 | 3.620 |
| C10 | -0.464 | 0.058 | 3.010 |
| C11 | 1.634 | 1.627 | -1.779 |
| C12 | 1.100 | 2.745 | -0.928 |
| O13 | -0.063 | 2.966 | -0.711 |
| O14 | 2.089 | 3.521 | -0.444 |
| H15 | -1.425 | -2.435 | -3.430 |
| H16 | -1.398 | -1.131 | -2.117 |
| H17 | 0.817 | -1.899 | -4.128 |
| H18 | -0.321 | 0.798 | -2.059 |
| H19 | 1.536 | -0.919 | -0.316 |
| H20 | -1.135 | 0.487 | 0.198 |
| H21 | 0.604 | -1.449 | 1.852 |
| H22 | -2.438 | -1.155 | 1.744 |
| H23 | -1.560 | -2.673 | 2.019 |
| H24 | -2.191 | -0.795 | 4.207 |
| H25 | -0.704 | -1.761 | 4.199 |
| H26 | 0.433 | 0.378 | 3.535 |
| H27 | -1.074 | 0.933 | 2.779 |
| H28 | 2.618 | 1.328 | -1.420 |
| H29 | 1.759 | 2.017 | -2.791 |
| H30 | 1.657 | 4.229 | 0.052 |

## CN(/C=C\c1ccncc1)CC(F)(F)F

| atom | x (Å) | y (Å) | z (Å) |
| --- | --- | --- | --- |
| C1 | -0.436 | -0.628 | -1.512 |
| N2 | -0.039 | 0.757 | -1.384 |
| C3 | 1.023 | 1.162 | -0.607 |
| C4 | 1.611 | 0.527 | 0.428 |
| C5 | 1.116 | -0.620 | 1.192 |
| C6 | 1.992 | -1.593 | 1.680 |
| C7 | 1.498 | -2.638 | 2.446 |
| N8 | 0.211 | -2.783 | 2.773 |
| C9 | -0.623 | -1.838 | 2.326 |
| C10 | -0.229 | -0.756 | 1.551 |
| C11 | -0.771 | 1.747 | -2.110 |
| C12 | -1.983 | 2.259 | -1.353 |
| F13 | -1.639 | 2.832 | -0.199 |
| F14 | -2.838 | 1.270 | -1.069 |
| F15 | -2.643 | 3.168 | -2.079 |
| H16 | 0.429 | -1.260 | -1.323 |
| H17 | -1.230 | -0.922 | -0.825 |
| H18 | -0.783 | -0.795 | -2.532 |
| H19 | 1.452 | 2.103 | -0.932 |
| H20 | 2.549 | 0.950 | 0.761 |
| H21 | 3.049 | -1.539 | 1.454 |
| H22 | 2.170 | -3.401 | 2.818 |
| H23 | -1.661 | -1.948 | 2.612 |
| H24 | -0.953 | -0.009 | 1.257 |
| H25 | -0.140 | 2.613 | -2.315 |
| H26 | -1.132 | 1.344 | -3.056 |